Conformers, computed (isolated molecules, atoms numbered as in the SMILES, hydrogens last, from a machine-learned potential, ±0.1 kcal/mol)

CC[C@H]1C[C@@H](S(C)(=O)=O)[C@H]2N[C@H](O)N[C@H]2[C@@H]1N

conformer: shape, energy above the lowest (kcal/mol)
- 1: C1-C2-C3-C4 -64°; C4-C5-S6-C7 43°; N11-C12-O13-H33 -88°; C15-C16-N17-H37 170°; C2 on C3 equatorial; S6 on C5 equatorial; N11 on C10 axial; N14 on C15 equatorial; N17 on C16 equatorial, 0.00
- 2: C1-C2-C3-C4 -65°; C4-C5-S6-C7 -177°; N11-C12-O13-H33 -118°; C15-C16-N17-H37 169°; C2 on C3 equatorial; S6 on C5 equatorial; N11 on C10 axial; N14 on C15 equatorial; N17 on C16 equatorial, 1.17
- 3: C1-C2-C3-C4 -65°; C4-C5-S6-C7 -65°; N11-C12-O13-H33 -89°; C15-C16-N17-H37 169°; C2 on C3 equatorial; S6 on C5 equatorial; N11 on C10 axial; N14 on C15 equatorial; N17 on C16 equatorial, 1.60
- 4: C1-C2-C3-C4 -65°; C4-C5-S6-C7 42°; N11-C12-O13-H33 -55°; C15-C16-N17-H37 171°; C2 on C3 equatorial; S6 on C5 equatorial; N11 on C10 axial; N14 on C15 equatorial; N17 on C16 equatorial, 2.40
- 5: C1-C2-C3-C4 60°; C4-C5-S6-C7 43°; N11-C12-O13-H33 150°; C15-C16-N17-H37 166°; C2 on C3 equatorial; S6 on C5 equatorial; N11 on C10 axial; N14 on C15 equatorial; N17 on C16 equatorial, 2.43

O=C(COC(F)(F)F)SCC1CCC1

- 1: O1-C2-C3-O4 176°; C2-C3-O4-C5 -106°; C3-O4-C5-F6 -66°; O1-C2-S9-C10 -2°; C2-S9-C10-C11 -81°, 0.00
- 2: O1-C2-C3-O4 -9°; C2-C3-O4-C5 -93°; C3-O4-C5-F6 -68°; O1-C2-S9-C10 -1°; C2-S9-C10-C11 81°, 1.35
- 3: O1-C2-C3-O4 -13°; C2-C3-O4-C5 -91°; C3-O4-C5-F6 53°; O1-C2-S9-C10 0°; C2-S9-C10-C11 98°, 1.42
- 4: O1-C2-C3-O4 2°; C2-C3-O4-C5 -177°; C3-O4-C5-F6 -179°; O1-C2-S9-C10 2°; C2-S9-C10-C11 79°, 1.80
- 5: O1-C2-C3-O4 -11°; C2-C3-O4-C5 -92°; C3-O4-C5-F6 174°; O1-C2-S9-C10 -2°; C2-S9-C10-C11 -179°, 2.34

Cc1ccc(-c2ccc(CO)cc2)cc1

- 1: C4-C5-C6-C7 -39°; C8-C9-C10-O11 -50°; C9-C10-O11-H25 -54°, 0.00
- 2: C4-C5-C6-C7 38°; C8-C9-C10-O11 159°; C9-C10-O11-H25 172°, 0.99

C=C(/C=C/c1ccc(C#N)cc1)CC#N

- 1: C1-C2-C3-C4 -179°; C3-C4-C5-C6 -174°; C1-C2-C13-C14 0°, 0.00
- 2: C1-C2-C3-C4 -179°; C3-C4-C5-C6 15°; C1-C2-C13-C14 115°, 0.44
- 3: C1-C2-C3-C4 -37°; C3-C4-C5-C6 -18°; C1-C2-C13-C14 0°, 2.84
- 4: C1-C2-C3-C4 -35°; C3-C4-C5-C6 170°; C1-C2-C13-C14 -122°, 2.95
- 5: C1-C2-C3-C4 -32°; C3-C4-C5-C6 166°; C1-C2-C13-C14 125°, 3.45

C=C(/C=C\c1ccc(C#N)cc1)CC#N

- 1: C1-C2-C3-C4 -160°; C3-C4-C5-C6 61°; C1-C2-C13-C14 -122°, 0.00
- 2: C1-C2-C3-C4 51°; C3-C4-C5-C6 -134°; C1-C2-C13-C14 -115°, 0.13
- 3: C1-C2-C3-C4 180°; C3-C4-C5-C6 -91°; C1-C2-C13-C14 0°, 0.28
- 4: C1-C2-C3-C4 -46°; C3-C4-C5-C6 -42°; C1-C2-C13-C14 0°, 0.51
- 5: C1-C2-C3-C4 172°; C3-C4-C5-C6 -57°; C1-C2-C13-C14 -80°, 0.81

CC(=O)[C@H]1CCN=N1

- 1: C1-C2-C4-C5 176°, 0.00
- 2: C1-C2-C4-C5 -176°, 0.15